Heats of reaction, computed (gas phase, 298.15 K, from a machine-learned potential, ±3 kJ/mol):

| reaction | type | ΔH (kJ/mol) |
| --- | --- | --- |
| CCSc1nnco1 + nitric acid, O[N+](=O)[O-] → CCSc1nnc([N+](=O)[O-])o1 + water, O | nitration of the aromatic ring with nitric acid | -67 |
| NCCC(=S)[N+](=O)[O-] + chlorine, ClCl → NCC(Cl)C(=S)[N+](=O)[O-] + hydrogen chloride, Cl | chlorination of a saturated carbon | -107 |
| CC(=O)NCC#N + chlorine, ClCl → N#CCNC(=O)CCl + hydrogen chloride, Cl | chlorination of a saturated carbon | -110 |
| Cn1cnc(C(N)=O)n1 + water, O → Cn1cnc(C(=O)O)n1 + ammonia, N | hydrolysis of the C(=O)-N bond | 17 |
| COC1CC(C#N)CN1 + chlorine, ClCl → COC1CC(C#N)C(Cl)N1 + hydrogen chloride, Cl | chlorination of a saturated carbon | -134 |
| Nc1nc(CO)ns1 → Nc1nc(C=O)ns1 + hydrogen, [H][H] | loss of hydrogen from the alcohol | 88 |